## Geometry of C[C@@H](/C=N/O)n1nnnc1Br, C4H6BrN5O (calculated, isolated molecules, Å, at the energy minimum)

17
C[C@@H](/C=N/O)n1nnnc1Br
N 0.4796 2.3244 2.0268
N -1.7220 -1.3837 -0.7277
H 2.4582 -0.2644 -0.6158
C 1.6614 -0.9080 -0.2485
H -0.8375 -1.3884 1.1417
H 1.8577 -1.1463 0.7944
H -3.3108 -2.3405 -0.8416
O -2.6854 -2.1912 -0.1291
H 1.6550 -1.8285 -0.8282
C 0.3153 -0.2153 -0.3910
N 0.3247 1.0493 0.3434
N 0.1711 3.1220 0.9722
H 0.1167 0.0403 -1.4297
C -0.8156 -1.0631 0.1051
C 0.0772 2.3082 -0.0511
Br -0.3189 2.7973 -1.7863
N 0.5733 1.0879 1.6655

Rotational constants (GHz): 1.005, 0.539, 0.430